# Geometry of N[C@H]1CCC[C@@H](F)N1, C5H11FN2 (computed, isolated molecules, Å, at the energy minimum)

19
C5H11FN2
C 0.529 -0.217 1.203
H -0.566 -1.970 0.618
F -1.872 0.833 -1.987
H 2.132 1.778 0.347
N 2.364 0.849 0.017
H 0.346 0.733 1.712
C -0.777 -0.985 1.044
H 1.250 -0.779 1.794
H -0.879 -0.869 -1.745
H -2.013 0.727 0.569
C 1.148 0.088 -0.149
H -1.241 -1.156 2.014
C -1.051 0.061 -1.184
N 0.159 0.812 -0.963
H 2.846 0.958 -0.866
H 0.569 1.033 -1.864
H 1.429 -0.863 -0.625
H -2.641 -0.803 -0.060
C -1.733 -0.230 0.127

Rotational constants (GHz): 3.050, 1.707, 1.173